# Calculated bond lengths and angles of CC#C/C=C/C=C\C=C\[SiH3] (gas phase, atoms numbered as in the SMILES, hydrogens last)

bond,length (Å)
C1-C2,1.458
C2#C3,1.210
C3-C4,1.420
C4=C5,1.349
C5-C6,1.444
C6=C7,1.352
C7-C8,1.449
C8=C9,1.348
C9-Si10,1.850

angle,value (degrees)
C1-C2-C3,179.6
C2-C3-C4,178.4
C3-C4-C5,123.9
C4-C5-C6,121.9
C5-C6-C7,126.4
C6-C7-C8,126.1
C7-C8-C9,123.4
C8-C9-Si10,122.9